# Conformers (calculated, isolated molecules, atoms numbered as in the SMILES, hydrogens last, ±0.004 eV)

## COCCO/C=C\C(C)(C)C

{"conformer": "1", "shape": "C1-O2-C3-C4 -178°; O2-C3-C4-O5 180°; C3-C4-O5-C6 -78°; C4-O5-C6-C7 163°; C6-C7-C8-C9 -59°", "relative_energy_ev": 0.000}
{"conformer": "2", "shape": "C1-O2-C3-C4 176°; O2-C3-C4-O5 -71°; C3-C4-O5-C6 176°; C4-O5-C6-C7 -162°; C6-C7-C8-C9 177°", "relative_energy_ev": 0.001}
{"conformer": "3", "shape": "C1-O2-C3-C4 176°; O2-C3-C4-O5 -73°; C3-C4-O5-C6 85°; C4-O5-C6-C7 179°; C6-C7-C8-C9 -5°", "relative_energy_ev": 0.029}
{"conformer": "4", "shape": "C1-O2-C3-C4 -172°; O2-C3-C4-O5 67°; C3-C4-O5-C6 73°; C4-O5-C6-C7 -144°; C6-C7-C8-C9 -116°", "relative_energy_ev": 0.030}
{"conformer": "5", "shape": "C1-O2-C3-C4 175°; O2-C3-C4-O5 -71°; C3-C4-O5-C6 176°; C4-O5-C6-C7 -161°; C6-C7-C8-C9 120°", "relative_energy_ev": 0.046}

## O=S(=O)(Nc1cocn1)c1ncco1

{"conformer": "1", "shape": "O1-S2-N4-C5 -178°; S2-N4-C5-C6 -33°; O1-S2-C10-N11 85°", "relative_energy_ev": 0.000}
{"conformer": "2", "shape": "O1-S2-N4-C5 -177°; S2-N4-C5-C6 -30°; O1-S2-C10-N11 -148°", "relative_energy_ev": 0.017}
{"conformer": "3", "shape": "O1-S2-N4-C5 -175°; S2-N4-C5-C6 -32°; O1-S2-C10-N11 -144°", "relative_energy_ev": 0.017}
{"conformer": "4", "shape": "O1-S2-N4-C5 -50°; S2-N4-C5-C6 37°; O1-S2-C10-N11 5°", "relative_energy_ev": 0.018}

## O=C(Nc1ccccc1)[C@H]1CCCc2ncoc2C1

{"conformer": "1", "shape": "O1-C2-N3-C4 0°; C2-N3-C4-C5 180°; O1-C2-C10-C11 -60°", "relative_energy_ev": 0.000}
{"conformer": "2", "shape": "O1-C2-N3-C4 2°; C2-N3-C4-C5 179°; O1-C2-C10-C11 -86°", "relative_energy_ev": 0.000}
{"conformer": "3", "shape": "O1-C2-N3-C4 -3°; C2-N3-C4-C5 -178°; O1-C2-C10-C11 -53°", "relative_energy_ev": 0.002}
{"conformer": "4", "shape": "O1-C2-N3-C4 3°; C2-N3-C4-C5 -1°; O1-C2-C10-C11 -87°", "relative_energy_ev": 0.066}
{"conformer": "5", "shape": "O1-C2-N3-C4 -4°; C2-N3-C4-C5 10°; O1-C2-C10-C11 -37°", "relative_energy_ev": 0.068}

## CC(C)C1=C[C@H]1[S@](C)=O

{"conformer": "1", "shape": "C1-C2-C4-C5 128°; C5-C6-S7-C8 151°", "relative_energy_ev": 0.000}
{"conformer": "2", "shape": "C1-C2-C4-C5 3°; C5-C6-S7-C8 -99°", "relative_energy_ev": 0.008}
{"conformer": "3", "shape": "C1-C2-C4-C5 -116°; C5-C6-S7-C8 -101°", "relative_energy_ev": 0.008}
{"conformer": "4", "shape": "C1-C2-C4-C5 -109°; C5-C6-S7-C8 155°", "relative_energy_ev": 0.015}

## CC(C)C1=C[C@H]1[S@@](C)=O

{"conformer": "1", "shape": "C1-C2-C4-C5 114°; C5-C6-S7-C8 -83°", "relative_energy_ev": 0.000}
{"conformer": "2", "shape": "C1-C2-C4-C5 122°; C5-C6-S7-C8 -72°", "relative_energy_ev": 0.008}
{"conformer": "3", "shape": "C1-C2-C4-C5 -4°; C5-C6-S7-C8 151°", "relative_energy_ev": 0.063}
{"conformer": "4", "shape": "C1-C2-C4-C5 -121°; C5-C6-S7-C8 166°", "relative_energy_ev": 0.066}
{"conformer": "5", "shape": "C1-C2-C4-C5 127°; C5-C6-S7-C8 162°", "relative_energy_ev": 0.070}

## CN(C)CSCC(=O)O

{"conformer": "1", "shape": "C1-N2-C4-S5 164°; N2-C4-S5-C6 -70°; C4-S5-C6-C7 89°; S5-C6-C7-O8 125°; C6-C7-O9-H20 6°; hydrogen bond O9-H···N2 1.74 Å", "relative_energy_ev": 0.000}
{"conformer": "2", "shape": "C1-N2-C4-S5 -161°; N2-C4-S5-C6 62°; C4-S5-C6-C7 74°; S5-C6-C7-O8 -84°; C6-C7-O9-H20 -176°", "relative_energy_ev": 0.088}
{"conformer": "3", "shape": "C1-N2-C4-S5 64°; N2-C4-S5-C6 44°; C4-S5-C6-C7 54°; S5-C6-C7-O8 102°; C6-C7-O9-H20 7°; hydrogen bond O9-H···N2 1.82 Å", "relative_energy_ev": 0.096}
{"conformer": "4", "shape": "C1-N2-C4-S5 -165°; N2-C4-S5-C6 57°; C4-S5-C6-C7 -75°; S5-C6-C7-O8 -41°; C6-C7-O9-H20 177°", "relative_energy_ev": 0.132}